# Bond strengths (calculated, isolated molecules, 298.15 K, some bonds left out, ±2 kJ/mol)

## CN(C)C=CC(O)F

| bond | radicals formed | bond dissociation enthalpy (kJ/mol) |
| --- | --- | --- |
| C-H | CN(C)C=[C]C(O)F + hydrogen atom ([H]) | 472 |
| C-H | CN(C)[C]=CC(O)F + hydrogen atom ([H]) | 444 |
| C-C | [CH]=CN(C)C + O[CH]F | 435 |
| O-H | CN(C)C=CC([O])F + hydrogen atom ([H]) | 434 |
| C-F | CN(C)C=C[CH]O + fluorine atom ([F]) | 426 |
| C-N | C[N]C + [CH]=CC(O)F | 409 |
| C-H | [CH2]N(C)C=CC(O)F + hydrogen atom ([H]) | 382 |
| C-H | CN(C)C=C[C](O)F + hydrogen atom ([H]) | 374 |
| C-O | CN(C)C=C[CH]F + hydroxyl radical ([OH]) | 372 |
| C-N | methyl radical ([CH3]) + C[N]C=CC(O)F | 297 |

## COC(O)C=CCN

| bond | radicals formed | bond dissociation enthalpy (kJ/mol) |
| --- | --- | --- |
| C-H | COC(O)[C]=CCN + hydrogen atom ([H]) | 451 |
| C-H | COC(O)C=[C]CN + hydrogen atom ([H]) | 450 |
| O-H | COC([O])C=CCN + hydrogen atom ([H]) | 447 |
| N-H | COC(O)C=CC[NH] + hydrogen atom ([H]) | 420 |
| C-C | CO[CH]O + [CH]=CCN | 417 |
| C-H | [CH2]OC(O)C=CCN + hydrogen atom ([H]) | 408 |
| C-C | [CH]=CC(O)OC + [CH2]N | 396 |
| C-O | CO[CH]C=CCN + hydroxyl radical ([OH]) | 356 |
| C-O | methyl radical ([CH3]) + NCC=CC([O])O | 349 |
| C-H | COC(O)C=C[CH]N + hydrogen atom ([H]) | 321 |
| C-H | CO[C](O)C=CCN + hydrogen atom ([H]) | 318 |
| C-N | [CH2]C=CC(O)OC + amino radical ([NH2]) | 299 |
| C-O | methoxy radical (C[O]) + NCC=C[CH]O | 291 |

## CSC(O)C=CC(C)=O

| bond | radicals formed | bond dissociation enthalpy (kJ/mol) |
| --- | --- | --- |
| C-H | CSC(O)C=[C]C(C)=O + hydrogen atom ([H]) | 455 |
| C-H | CSC(O)[C]=CC(C)=O + hydrogen atom ([H]) | 450 |
| O-H | CSC([O])C=CC(C)=O + hydrogen atom ([H]) | 432 |
| C-C | [CH]=CC(O)SC + acetyl radical (C[C]=O) | 405 |
| C-H | [CH2]C(=O)C=CC(O)SC + hydrogen atom ([H]) | 401 |
| C-C | CS[CH]O + [CH]=CC(C)=O | 399 |
| C-H | [CH2]SC(O)C=CC(C)=O + hydrogen atom ([H]) | 399 |
| C-C | CSC(O)C=C[C]=O + methyl radical ([CH3]) | 353 |
| C-S | methyl radical ([CH3]) + CC(=O)C=CC(O)[S] | 317 |
| C-O | CS[CH]C=CC(C)=O + hydroxyl radical ([OH]) | 314 |
| C-S | C[S] + CC(=O)C=C[CH]O | 220 |

## NC(=O)C=CC(O)F

| bond | radicals formed | bond dissociation enthalpy (kJ/mol) |
| --- | --- | --- |
| N-H | [NH]C(=O)C=CC(O)F + hydrogen atom ([H]) | 472 |
| C-H | NC(=O)C=[C]C(O)F + hydrogen atom ([H]) | 453 |
| C-H | NC(=O)[C]=CC(O)F + hydrogen atom ([H]) | 451 |
| O-H | NC(=O)C=CC([O])F + hydrogen atom ([H]) | 445 |
| C-C | [CH]=CC(N)=O + O[CH]F | 424 |
| C-N | amino radical ([NH2]) + O=[C]C=CC(O)F | 418 |
| C-C | N[C]=O + [CH]=CC(O)F | 417 |
| C-F | NC(=O)C=C[CH]O + fluorine atom ([F]) | 376 |
| C-O | NC(=O)C=C[CH]F + hydroxyl radical ([OH]) | 357 |
| C-H | NC(=O)C=C[C](O)F + hydrogen atom ([H]) | 294 |

## NC(O)C=CC(F)(F)F

| bond | radicals formed | bond dissociation enthalpy (kJ/mol) |
| --- | --- | --- |
| C-F | NC(O)C=C[C](F)F + fluorine atom ([F]) | 486 |
| C-H | NC(O)C=[C]C(F)(F)F + hydrogen atom ([H]) | 479 |
| C-H | NC(O)[C]=CC(F)(F)F + hydrogen atom ([H]) | 469 |
| C-C | [CH]=CC(N)O + F[C](F)F | 461 |
| O-H | NC([O])C=CC(F)(F)F + hydrogen atom ([H]) | 445 |
| N-H | [NH]C(O)C=CC(F)(F)F + hydrogen atom ([H]) | 428 |
| C-C | N[CH]O + [CH]=CC(F)(F)F | 414 |
| C-O | N[CH]C=CC(F)(F)F + hydroxyl radical ([OH]) | 328 |
| C-H | N[C](O)C=CC(F)(F)F + hydrogen atom ([H]) | 321 |
| C-N | amino radical ([NH2]) + O[CH]C=CC(F)(F)F | 303 |

## O=C(O)C=CC(O)Br

| bond | radicals formed | bond dissociation enthalpy (kJ/mol) |
| --- | --- | --- |
| C-H | O=C(O)[C]=CC(O)Br + hydrogen atom ([H]) | 475 |
| C-H | O=C(O)C=[C]C(O)Br + hydrogen atom ([H]) | 464 |
| O-H | [O]C(=O)C=CC(O)Br + hydrogen atom ([H]) | 461 |
| C-O | O=[C]C=CC(O)Br + hydroxyl radical ([OH]) | 457 |
| O-H | [O]C(Br)C=CC(=O)O + hydrogen atom ([H]) | 449 |
| C-C | O=[C]O + [CH]=CC(O)Br | 440 |
| C-C | [CH]=CC(=O)O + O[CH]Br | 416 |
| C-O | O=C(O)C=C[CH]Br + hydroxyl radical ([OH]) | 334 |
| C-H | O=C(O)C=C[C](O)Br + hydrogen atom ([H]) | 308 |
| C-Br | O=C(O)C=C[CH]O + bromine atom ([Br]) | 179 |

## O=CC=CC(O)C(=O)O

| bond | radicals formed | bond dissociation enthalpy (kJ/mol) |
| --- | --- | --- |
| O-H | [O]C(=O)C(O)C=CC=O + hydrogen atom ([H]) | 475 |
| O-H | [O]C(C=CC=O)C(=O)O + hydrogen atom ([H]) | 467 |
| C-O | O=[C]C(O)C=CC=O + hydroxyl radical ([OH]) | 465 |
| C-H | O=C[C]=CC(O)C(=O)O + hydrogen atom ([H]) | 461 |
| C-H | O=CC=[C]C(O)C(=O)O + hydrogen atom ([H]) | 461 |
| C-C | formyl radical ([CH]=O) + [CH]=CC(O)C(=O)O | 410 |
| C-H | O=[C]C=CC(O)C(=O)O + hydrogen atom ([H]) | 379 |
| C-C | [CH]=CC=O + O=C(O)[CH]O | 362 |
| C-O | O=CC=C[CH]C(=O)O + hydroxyl radical ([OH]) | 316 |
| C-H | O=CC=C[C](O)C(=O)O + hydrogen atom ([H]) | 286 |
| C-C | O=CC=C[CH]O + O=[C]O | 255 |

## O=CC=CC(O)C(F)F

| bond | radicals formed | bond dissociation enthalpy (kJ/mol) |
| --- | --- | --- |
| C-F | O=CC=CC(O)[CH]F + fluorine atom ([F]) | 508 |
| C-H | O=C[C]=CC(O)C(F)F + hydrogen atom ([H]) | 469 |
| C-H | O=CC=[C]C(O)C(F)F + hydrogen atom ([H]) | 462 |
| O-H | [O]C(C=CC=O)C(F)F + hydrogen atom ([H]) | 460 |
| C-H | O=CC=CC(O)[C](F)F + hydrogen atom ([H]) | 434 |
| C-C | [CH]=CC=O + O[CH]C(F)F | 416 |
| C-C | formyl radical ([CH]=O) + [CH]=CC(O)C(F)F | 409 |
| C-H | O=[C]C=CC(O)C(F)F + hydrogen atom ([H]) | 379 |
| C-O | O=CC=C[CH]C(F)F + hydroxyl radical ([OH]) | 340 |
| C-H | O=CC=C[C](O)C(F)F + hydrogen atom ([H]) | 298 |
| C-C | O=CC=C[CH]O + F[CH]F | 265 |